Conformers of O=CCc1ncsc1C#Cn1ncc(Nc2nnon2)n1 (calculated, gas phase, atoms numbered as in the SMILES, hydrogens last, from a machine-learned potential, ±0.4 kJ/mol)

conformer: shape | relative energy (kJ/mol)
- 1: O1-C2-C3-C4 135°; C2-C3-C4-N5 66°; C13-C14-N15-C16 4°; C14-N15-C16-N17 177° | 0.0
- 2: O1-C2-C3-C4 139°; C2-C3-C4-N5 65°; C13-C14-N15-C16 -3°; C14-N15-C16-N17 -178° | 0.0
- 3: O1-C2-C3-C4 6°; C2-C3-C4-N5 93°; C13-C14-N15-C16 1°; C14-N15-C16-N17 179° | 1.4
- 4: O1-C2-C3-C4 135°; C2-C3-C4-N5 67°; C13-C14-N15-C16 1°; C14-N15-C16-N17 179° | 1.5
- 5: O1-C2-C3-C4 138°; C2-C3-C4-N5 65°; C13-C14-N15-C16 0°; C14-N15-C16-N17 179° | 2.0